**Calculated bond strengths of NC(=O)CC(N)Cc1ccccc1 (isolated molecules, 298.15 K, ±0.6 kcal/mol)**

| bond | radicals formed | bond dissociation enthalpy (kcal/mol) |
| --- | --- | --- |
| C-C | N[CH]CC(N)=O + [CH2]c1ccccc1 | 72.2 |
| C-C | [CH2]C(N)=O + N[CH]Cc1ccccc1 | 82.3 |
| C-N | NC(=O)C[CH]Cc1ccccc1 + [NH2] | 88.2 |
| C-H | NC(=O)CC(N)[CH]c1ccccc1 + [H] | 89.8 |
| C-C | N[C]=O + [CH2]C(N)Cc1ccccc1 | 90.4 |
| C-H | N[C](CC(N)=O)Cc1ccccc1 + [H] | 91.3 |
| C-H | NC(=O)[CH]C(N)Cc1ccccc1 + [H] | 96.1 |
| C-N | [NH2] + NC(C[C]=O)Cc1ccccc1 | 99.9 |
| N-H | [NH]C(CC(N)=O)Cc1ccccc1 + [H] | 101.9 |
| C-C | [CH2]C(N)CC(N)=O + [c]1ccccc1 | 104.6 |
| C-H | NC(=O)CC(N)Cc1[c]cccc1 + [H] | 112.5 |
| C-H | NC(=O)CC(N)Cc1c[c]ccc1 + [H] | 112.6 |
| C-H | NC(=O)CC(N)Cc1cc[c]cc1 + [H] | 113.0 |
| N-H | [NH]C(=O)CC(N)Cc1ccccc1 + [H] | 114.0 |